Bonds broken and formed (computed, gas phase, 298.15 K, bond dissociation enthalpies in kJ/mol, ±2 kJ/mol):

C=CCC=CC=CN + O (water) -> NC=CC=CO + C=CC (propene): ΔH 23 kJ/mol
  broken: C-C in C=CCC=CC=CN 363, O-H in O (water) 496
  formed: C-O in NC=CC=CO 470, C-H in C=CC (propene) 366

COCOC(=O)C(C)O + Cl (hydrogen chloride) -> CCl (chloromethane) + CC(O)C(=O)OCO: ΔH -21 kJ/mol
  broken: C-O in COCOC(=O)C(C)O 348, Cl-H in Cl (hydrogen chloride) 431
  formed: C-Cl in CCl (chloromethane) 350, O-H in CC(O)C(=O)OCO 450

CS(=O)(=O)OCOc1ccccc1 + O (water) -> Oc1ccccc1 (phenol) + CS(=O)(=O)OCO: ΔH 8 kJ/mol
  broken: C-O in CS(=O)(=O)OCOc1ccccc1 430, O-H in O (water) 496
  formed: C-O in Oc1ccccc1 (phenol) 466, O-H in CS(=O)(=O)OCO 452